**Enthalpies of isomers (calculated, isolated molecules, 298.15 K)**

C12H22N4O (±0.3 kcal/mol)

isomer	ΔH relative to the lowest isomer listed (kcal/mol)
CC[C@@H](C)[C@@H]1C[C@H]1[C@@H](O)CCCc1nn[nH]n1	0.0
CC[C@@H](C)[C@@H]1C[C@H]1[C@H](O)CCCc1nn[nH]n1	0.1
CC[C@@H](C)[C@@H]1C[C@@H]1[C@@H](O)CCCc1nn[nH]n1	1.7
CC[C@@H](C)[C@@H]1C[C@@H]1[C@H](O)CCCc1nn[nH]n1	2.6

C14H11FO3 (±0.3 kcal/mol)

isomer	ΔH relative to the lowest isomer listed (kcal/mol)
O=C(/C=C/c1ccco1)OCc1ccc(F)cc1	0.0
O=C(/C=C\c1ccco1)OCc1ccc(F)cc1	3.2

C5H8N4O3S (±0.6 kcal/mol)

isomer	ΔH relative to the lowest isomer listed (kcal/mol)
C[C@@H](Oc1cncnn1)S(N)(=O)=O	0.0
Nc1cncc(S(N)(=O)=O)c1NO	2.5

C7H9NO3 (±0.5 kcal/mol)

isomer	ΔH relative to the lowest isomer listed (kcal/mol)
COc1ccc(OC(C)=O)[nH]1	0.0
CN(C)c1cocc1C(=O)O	0.3
COc1cocc1NC(C)=O	5.9
CC(C)c1cocc1[N+](=O)[O-]	62.5